**Calculated dissociation curves (isolated molecules, molecules kept rigid in the shapes that they have in contact, zero with the same shapes far apart, machine-learned potential, ±0.4 kJ/mol)**

C#CC(=N)CCl and dimethylamine (CNC), N···N:

| distance (Å) | interaction energy (kJ/mol) |
| --- | --- |
| 2.80 | -13.4 |
| 3.00 | -22.4 |
| 3.20 | -24.4 |
| 3.40 | -23.1 |
| 3.60 | -20.5 |
| 3.90 | -15.9 |
| 4.20 | -11.8 |
| 4.70 | -7.0 |
| 5.20 | -4.1 |
| 6.20 | -1.6 |
| 7.20 | -0.7 |
| 9.20 | -0.2 |

O=CCl and hydrogen chloride (Cl), O···Cl:

| distance (Å) | interaction energy (kJ/mol) |
| --- | --- |
| 2.93 | -5.3 |
| 3.13 | -13.7 |
| 3.33 | -15.4 |
| 3.53 | -14.5 |
| 3.73 | -12.7 |
| 4.03 | -9.7 |
| 4.33 | -7.3 |
| 4.83 | -4.7 |
| 5.33 | -3.1 |
| 6.33 | -1.5 |
| 7.33 | -0.8 |
| 9.33 | -0.3 |

guanidinium (NC(N)=[NH2+]) and dimethylamine (CNC), H···N:

| distance (Å) | interaction energy (kJ/mol) |
| --- | --- |
| 1.35 | -49.6 |
| 1.55 | -83.8 |
| 1.75 | -91.2 |
| 1.95 | -87.0 |
| 2.15 | -78.4 |
| 2.45 | -64.0 |
| 2.75 | -51.4 |
| 3.25 | -35.9 |
| 3.75 | -26.0 |
| 4.75 | -15.1 |
| 5.75 | -9.5 |
| 7.75 | -5.0 |

FC1C=CC=C1 and chloroform (ClC(Cl)Cl), C···Cl:

| distance (Å) | interaction energy (kJ/mol) |
| --- | --- |
| 3.13 | -11.4 |
| 3.33 | -19.2 |
| 3.53 | -21.0 |
| 3.73 | -20.0 |
| 3.93 | -17.8 |
| 4.23 | -14.1 |
| 4.53 | -10.9 |
| 5.03 | -6.9 |
| 5.53 | -4.5 |
| 6.53 | -2.1 |
| 7.53 | -1.1 |
| 9.53 | -0.4 |

acetate (CC(=O)[O-]) and aniline (Nc1ccccc1), O···H:

| distance (Å) | interaction energy (kJ/mol) |
| --- | --- |
| 1.39 | -56.9 |
| 1.59 | -85.5 |
| 1.79 | -91.9 |
| 1.99 | -88.4 |
| 2.19 | -81.1 |
| 2.49 | -68.5 |
| 2.79 | -57.0 |
| 3.29 | -42.1 |
| 3.79 | -31.8 |
| 4.79 | -19.4 |
| 5.79 | -12.5 |
| 7.79 | -6.6 |

chloromethane (CCl) and hydrazine (NN), Cl···H:

| distance (Å) | interaction energy (kJ/mol) |
| --- | --- |
| 2.24 | -8.2 |
| 2.44 | -16.1 |
| 2.64 | -17.9 |
| 2.84 | -16.8 |
| 3.04 | -14.8 |
| 3.34 | -11.4 |
| 3.64 | -8.6 |
| 4.14 | -5.3 |
| 4.64 | -3.4 |
| 5.64 | -1.6 |
| 6.64 | -0.9 |
| 8.64 | -0.3 |